Conformers (computed, isolated molecules, atoms numbered as in the SMILES, hydrogens last, ±0.4 kJ/mol)

**CN(/C=C/C(N)=O)C[Si](C)(C)C**

conformer: shape, energy above the lowest (kJ/mol)
1: C1-N2-C3-C4 -172°; C3-C4-C5-N6 -180°; C4-C5-N6-H18 168°; C1-N2-C8-Si9 -99°; N2-C8-Si9-C10 57°, 0.0
2: C1-N2-C3-C4 3°; C3-C4-C5-N6 179°; C4-C5-N6-H18 168°; C1-N2-C8-Si9 80°; N2-C8-Si9-C10 -61°, 1.0
3: C1-N2-C3-C4 3°; C3-C4-C5-N6 180°; C4-C5-N6-H18 -168°; C1-N2-C8-Si9 78°; N2-C8-Si9-C10 57°, 1.1

**CN(/C=C\C(N)=O)C[Si](C)(C)C**

1: C1-N2-C3-C4 171°; C3-C4-C5-N6 173°; C4-C5-N6-H18 -22°; C1-N2-C8-Si9 -75°; N2-C8-Si9-C10 -28°, 0.0
2: C1-N2-C3-C4 171°; C3-C4-C5-N6 170°; C4-C5-N6-H18 10°; C1-N2-C8-Si9 -76°; N2-C8-Si9-C10 -27°, 0.5
3: C1-N2-C3-C4 18°; C3-C4-C5-N6 -169°; C4-C5-N6-H18 174°; C1-N2-C8-Si9 -87°; N2-C8-Si9-C10 60°, 2.0
4: C1-N2-C3-C4 -175°; C3-C4-C5-N6 -165°; C4-C5-N6-H18 22°; C1-N2-C8-Si9 -94°; N2-C8-Si9-C10 -61°, 3.7

**CC(=O)CC(=O)C(=O)C[Si](C)(C)C**

1: C1-C2-C4-C5 -146°; C2-C4-C5-O6 -127°; C4-C5-C7-O8 12°; C5-C7-C9-Si10 86°; C7-C9-Si10-C11 -67°, 0.0
2: C1-C2-C4-C5 -147°; C2-C4-C5-O6 -122°; C4-C5-C7-O8 8°; C5-C7-C9-Si10 -94°; C7-C9-Si10-C11 46°, 7.1
3: C1-C2-C4-C5 149°; C2-C4-C5-O6 127°; C4-C5-C7-O8 -17°; C5-C7-C9-Si10 79°; C7-C9-Si10-C11 -110°, 9.1
4: C1-C2-C4-C5 -73°; C2-C4-C5-O6 -7°; C4-C5-C7-O8 -2°; C5-C7-C9-Si10 91°; C7-C9-Si10-C11 -47°, 12.4

**CP(C)(=O)C[N+](=O)[O-]**

1: C1-P2-C5-N6 56°; P2-C5-N6-O7 -88°, 0.0
2: C1-P2-C5-N6 -178°; P2-C5-N6-O7 -71°, 10.3

**CC(=O)CCCCCC(C)C**

1: C1-C2-C4-C5 169°; C2-C4-C5-C6 -71°; C4-C5-C6-C7 178°; C5-C6-C7-C8 177°; C6-C7-C8-C9 58°, 0.0
2: C1-C2-C4-C5 -180°; C2-C4-C5-C6 180°; C4-C5-C6-C7 180°; C5-C6-C7-C8 -180°; C6-C7-C8-C9 175°, 0.3
3: C1-C2-C4-C5 -171°; C2-C4-C5-C6 72°; C4-C5-C6-C7 -175°; C5-C6-C7-C8 -58°; C6-C7-C8-C9 -56°, 2.1
4: C1-C2-C4-C5 -166°; C2-C4-C5-C6 65°; C4-C5-C6-C7 55°; C5-C6-C7-C8 58°; C6-C7-C8-C9 172°, 2.8
5: C1-C2-C4-C5 179°; C2-C4-C5-C6 180°; C4-C5-C6-C7 175°; C5-C6-C7-C8 66°; C6-C7-C8-C9 -178°, 2.9

**CSSCc1ccc(F)cc1**

1: C1-S2-S3-C4 91°; S2-S3-C4-C5 -59°; S3-C4-C5-C6 102°, 0.0
2: C1-S2-S3-C4 87°; S2-S3-C4-C5 66°; S3-C4-C5-C6 -101°, 6.8
3: C1-S2-S3-C4 -85°; S2-S3-C4-C5 180°; S3-C4-C5-C6 88°, 7.3